Vibrations of CC(C)([C@H](O)[C@@H]1CC[C@H]2CCC[C@@H]2C1)[C@]1(Br)CCOC1, C17H29BrO2, computed (gas phase, harmonic)

Harmonic vibrations (cm^-1): 36, 45, 52, 75, 83, 90, 122, 151, 174, 184, 198, 210, 234, 249, 261, 294, 296, 307, 328, 332, 339, 355, 374, 386, 428, 437, 460, 470, 496, 504, 566, 588, 616, 642, 694, 735, 770, 793, 803, 835, 847, 871, 883, 914, 917, 926, 930, 946, 958, 976, 990, 999, 1011, 1015, 1022, 1028, 1041, 1047, 1072, 1088, 1094, 1123, 1127, 1131, 1141, 1149, 1157, 1163, 1188, 1205, 1209, 1217, 1223, 1236, 1248, 1251, 1262, 1269, 1271, 1285, 1296, 1308, 1319, 1324, 1328, 1331, 1340, 1348, 1369, 1374, 1376, 1393, 1401, 1405, 1407, 1409, 1411, 1420, 1433, 1482, 1488, 1491, 1494, 1498, 1500, 1500, 1507, 1512, 1520, 1522, 1527, 1537, 2963, 2981, 2982, 3007, 3025, 3027, 3034, 3034, 3038, 3040, 3045, 3052, 3056, 3062, 3063, 3072, 3080, 3084, 3086, 3093, 3100, 3112, 3117, 3123, 3129, 3135, 3140, 3150, 3793
Zero-point energy: 276.8 kcal/mol
Entropy at 298.15 K (vibrations below 60 cm^-1 counted as 60): 608.2 J/(mol K)
Rotational constants (GHz): 0.686, 0.124, 0.120